Interaction energies of CC(C)[C@@H](C)F and CN(C)C, C···N, calculated (isolated molecules, molecules kept rigid in the shapes that they have in contact, zero with the same shapes far apart, from a machine-learned potential, ±0.4 kJ/mol)

distance (Å): interaction energy (kJ/mol)
3.00: -8
3.20: -14
3.40: -16
3.60: -15
3.80: -13
4.10: -10
4.40: -8
4.90: -5
5.40: -3
6.40: -2
7.40: -1
9.40: 0